# Computed conformers of CC(=O)CCC(=O)/N=C/C1CC1 (gas phase, atoms numbered as in the SMILES, hydrogens last, from a machine-learned potential, ±0.1 kcal/mol)

conformer: shape | ΔE (kcal/mol)
1: C1-C2-C4-C5 -168°; C2-C4-C5-C6 61°; C4-C5-C6-O7 23°; C5-C6-N8-C9 124°; N8-C9-C10-C11 -149° | 0.00
2: C1-C2-C4-C5 -165°; C2-C4-C5-C6 64°; C4-C5-C6-O7 17°; C5-C6-N8-C9 134°; N8-C9-C10-C11 33° | 0.36
3: C1-C2-C4-C5 148°; C2-C4-C5-C6 -69°; C4-C5-C6-O7 5°; C5-C6-N8-C9 143°; N8-C9-C10-C11 -147° | 1.14
4: C1-C2-C4-C5 179°; C2-C4-C5-C6 -58°; C4-C5-C6-O7 154°; C5-C6-N8-C9 134°; N8-C9-C10-C11 -31° | 1.89
5: C1-C2-C4-C5 -177°; C2-C4-C5-C6 -177°; C4-C5-C6-O7 8°; C5-C6-N8-C9 143°; N8-C9-C10-C11 -32° | 2.10